Geometry, computed (isolated molecules, Å, at the energy minimum)

24
C8H13ClO2
Cl 3.1417 -0.9534 3.0943
C 2.5893 0.5970 2.3557
C -1.7806 -0.4925 -1.2660
H 0.0066 1.2328 2.3135
C -0.4289 -0.0930 -0.6946
C 1.6134 0.3541 1.2661
H 1.9710 -0.1343 0.3735
H 1.8405 1.0651 -3.0683
O -3.2552 -0.5882 0.6895
H -2.3445 0.4024 -1.5364
H -0.0818 1.8025 -1.7419
H 0.1545 -0.9942 -0.4799
C 0.3424 0.7353 1.4130
H 3.4943 1.0802 2.0008
O -0.6897 0.5820 0.5482
C 0.3185 0.8004 -1.6361
H 1.7740 -0.5914 -2.2541
H -1.9941 -2.1327 0.1143
H -3.4167 -1.8285 -0.8807
C 1.3658 0.4067 -2.3561
H -2.5747 -0.0421 1.0914
C -2.6183 -1.3438 -0.3222
H 2.1578 1.1839 3.1609
H -1.5851 -1.0483 -2.1848

Structure: C=C[C@H](CCO)O/C=C/CCl

24
C8H13ClO2
H 4.0519 0.5779 -1.1358
C -0.6132 -1.2403 1.6392
C -1.7785 -0.7635 -0.5271
C -1.9939 0.2118 -1.6787
H -0.1486 -2.1695 1.3280
H -1.2752 0.6753 0.9851
H 2.5974 -0.4356 -1.2535
H -0.7790 -1.7958 3.6659
H -0.1428 0.4816 -2.1974
C -0.8531 -0.2397 0.5544
C 2.4710 1.1162 0.2096
C 1.2412 0.8494 0.6520
H 3.0968 1.7758 0.7900
H 0.8567 1.2285 1.5907
H -2.8930 -0.0713 -2.2230
O -0.9543 0.2046 -2.6328
H -2.1561 1.2207 -1.2808
H -1.4066 -0.1136 3.2312
H -1.3847 -1.7003 -0.9257
H -2.7363 -0.9841 -0.0512
C 2.9700 0.5679 -1.0765
Cl 2.3897 1.5431 -2.4851
O 0.3880 0.1015 -0.0907
C -0.9473 -1.0405 2.9123

Structure: C=C[C@H](CCO)O/C=C\CCl

27
C12H11NO3
N -0.9204 2.0139 -1.1661
H 1.6247 3.9203 1.0745
O 1.9119 -2.9175 0.5663
C -0.2543 -4.3250 0.2565
H 0.1201 -4.6682 1.2173
C 0.9128 3.3955 0.4514
H -1.2759 -4.6519 0.1016
H -0.0132 5.1502 -0.3524
H 2.5570 1.7242 1.8178
C -0.0597 -0.0971 -0.4311
C -2.2600 -0.7325 -0.9323
H -1.5978 3.8442 -1.7530
C 0.8317 -0.8167 0.3392
O -0.3019 -2.8943 0.2219
C 1.7936 -0.1465 1.1368
H -2.6432 0.2833 -0.8652
H -2.7784 -1.2720 -1.7187
C -0.8825 3.3262 -1.1257
H 2.4956 -0.7524 1.6908
O -0.8828 -0.7253 -1.3049
H 0.3938 -4.6982 -0.5318
C 1.8291 1.2162 1.2002
H -2.3843 -1.2581 0.0148
C 0.0167 4.0708 -0.3308
C 0.8895 -2.3056 0.3703
C -0.0345 1.3338 -0.3883
C 0.9118 1.9824 0.4408

Structure: COC(=O)c1ccc2cccnc2c1OC